## Geometry, calculated (gas phase, Å, at the energy minimum)

24
C7H14O2Si
C -2.407 -0.001 -0.789
H -2.537 -2.807 -0.590
H 1.576 0.890 -1.773
H -0.678 1.040 -1.513
C -0.928 0.046 -1.151
Si -3.203 -1.601 -0.072
H 1.797 2.295 0.970
H 1.378 -0.427 2.336
H -4.600 -1.564 -0.544
C 0.875 1.757 0.749
H 3.010 0.878 -0.751
H -0.749 -0.675 -1.955
H 2.900 0.149 1.638
O -0.478 -1.321 0.716
C 1.973 -0.385 1.427
H -3.183 -1.558 1.397
C -0.083 -0.402 0.027
H 2.217 -1.407 1.143
H 2.313 -0.646 -1.297
C 2.073 0.362 -0.960
C 1.221 0.328 0.312
O -3.093 0.990 -0.943
H 0.261 1.751 1.650
H 0.344 2.307 -0.026
SMILES: CC(C)(C)C(=O)CC(=O)[SiH3]